## Conformers, computed (isolated molecules, atoms numbered as in the SMILES, hydrogens last, machine-learned potential, ±0.1 kcal/mol)

### Cc1nnc(/N=N/[C@]23CCCC[C@H]2CC3)nc1OC(F)(F)F

conformer	shape	energy above the lowest (kcal/mol)
1	N4-C5-N6-N7 -62°; N6-N7-C8-C9 104°; N16-C17-O18-C19 -2°; C17-O18-C19-F20 -61°	0.00
2	N4-C5-N6-N7 139°; N6-N7-C8-C9 -121°; N16-C17-O18-C19 0°; C17-O18-C19-F20 -62°	0.40
3	N4-C5-N6-N7 59°; N6-N7-C8-C9 -128°; N16-C17-O18-C19 0°; C17-O18-C19-F20 180°	2.01
4	N4-C5-N6-N7 -57°; N6-N7-C8-C9 -127°; N16-C17-O18-C19 -1°; C17-O18-C19-F20 -61°	2.08
5	N4-C5-N6-N7 57°; N6-N7-C8-C9 128°; N16-C17-O18-C19 1°; C17-O18-C19-F20 179°	2.46

### C#C[C@H]1CC[C@]2(C=O)CCCC[C@]23CCCNC[C@@]13C

conformer	shape	energy above the lowest (kcal/mol)
1	C5-C6-C7-O8 -32°	0.00
2	C5-C6-C7-O8 -33°	0.60
3	C5-C6-C7-O8 -177°	3.73

### C#C[C@H]1CC[C@]2(C=O)CCCC[C@@]23CCCNC[C@]13C

conformer	shape	energy above the lowest (kcal/mol)
1	C5-C6-C7-O8 -16°; C2 on C3 equatorial; C7 on C6 axial; C9 on C6 equatorial; C12 on C13 axial; C14 on C13 equatorial; C18 on C19 equatorial; C20 on C19 axial; C5 on C6 axial; C7 on C6 equatorial; C14 on C13 axial; C19 on C13 equatorial	0.00
2	C5-C6-C7-O8 -165°; C2 on C3 equatorial; C7 on C6 axial; C9 on C6 equatorial; C12 on C13 axial; C14 on C13 equatorial; C18 on C19 equatorial; C20 on C19 axial; C5 on C6 axial; C7 on C6 equatorial; C14 on C13 axial; C19 on C13 equatorial	2.08
3	C5-C6-C7-O8 -14°; C2 on C3 equatorial; C7 on C6 axial; C9 on C6 equatorial; C12 on C13 axial; C14 on C13 equatorial; C18 on C19 equatorial; C20 on C19 axial; C5 on C6 axial; C7 on C6 equatorial; C14 on C13 axial; C19 on C13 equatorial	2.79

### C#C[C@H]1CC[C@]2(C=O)CCCC[C@@]23CCCNC[C@@]13C

conformer	shape	energy above the lowest (kcal/mol)
1	C5-C6-C7-O8 -2°; C2 on C3 equatorial; C7 on C6 axial; C9 on C6 equatorial; C12 on C13 axial; C14 on C13 equatorial; C18 on C19 axial; C20 on C19 equatorial; C5 on C6 axial; C7 on C6 equatorial; C14 on C13 axial; C19 on C13 equatorial	0.00
2	C5-C6-C7-O8 -153°; C2 on C3 equatorial; C7 on C6 axial; C9 on C6 equatorial; C12 on C13 axial; C14 on C13 equatorial; C18 on C19 axial; C20 on C19 equatorial; C5 on C6 axial; C7 on C6 equatorial; C14 on C13 axial; C19 on C13 equatorial	1.14
3	C5-C6-C7-O8 -1°; C2 on C3 equatorial; C7 on C6 axial; C9 on C6 equatorial; C12 on C13 axial; C14 on C13 equatorial; C18 on C19 axial; C20 on C19 equatorial; C5 on C6 axial; C7 on C6 equatorial; C14 on C13 axial; C19 on C13 equatorial	3.28
4	C5-C6-C7-O8 -43°; C2 on C3 equatorial; C7 on C6 axial; C9 on C6 equatorial; C12 on C13 axial; C14 on C13 equatorial; C18 on C19 axial; C20 on C19 equatorial; C5 on C6 axial; C7 on C6 equatorial; C14 on C13 axial; C19 on C13 equatorial	3.46
5	C5-C6-C7-O8 -160°; C2 on C3 equatorial; C7 on C6 axial; C9 on C6 equatorial; C12 on C13 axial; C14 on C13 equatorial; C18 on C19 axial; C20 on C19 equatorial; C5 on C6 axial; C7 on C6 equatorial; C14 on C13 axial; C19 on C13 equatorial	5.09

### C#C[C@H]1CC[C@@]2(C=O)CCCC[C@]23CCCNC[C@]13C

conformer	shape	energy above the lowest (kcal/mol)
1	C5-C6-C7-O8 22°	0.00
2	C5-C6-C7-O8 -123°	1.90
3	C5-C6-C7-O8 3°; C2 on C3 axial; C7 on C6 axial; C9 on C6 equatorial; C12 on C13 axial; C14 on C13 equatorial; C18 on C19 axial; C20 on C19 equatorial; C5 on C6 axial; C7 on C6 equatorial; C14 on C13 axial; C19 on C13 equatorial	3.00
4	C5-C6-C7-O8 12°	3.78

### CC(C)OB(O)c1cncnc1/N=C\ONc1nc[nH]c1[N+](=O)[O-]

conformer	shape	energy above the lowest (kcal/mol)
1	C1-C2-O4-B5 -129°; C2-O4-B5-O6 -171°; O4-B5-O6-H32 3°; O4-B5-C7-C8 -130°; N11-C12-N13-C14 -99°; hydrogen bond N16-H···O24 2.28 Å	0.00
2	C1-C2-O4-B5 83°; C2-O4-B5-O6 0°; O4-B5-O6-H32 -177°; O4-B5-C7-C8 -143°; N11-C12-N13-C14 -88°; hydrogen bond N16-H···O24 2.26 Å	0.94
3	C1-C2-O4-B5 -84°; C2-O4-B5-O6 -6°; O4-B5-O6-H32 -1°; O4-B5-C7-C8 152°; N11-C12-N13-C14 -103°; hydrogen bond N16-H···O24 2.22 Å	1.46
4	C1-C2-O4-B5 -82°; C2-O4-B5-O6 0°; O4-B5-O6-H32 1°; O4-B5-C7-C8 -177°; N11-C12-N13-C14 -92°; hydrogen bond N16-H···O24 2.21 Å	1.53
5	C1-C2-O4-B5 -96°; C2-O4-B5-O6 177°; O4-B5-O6-H32 179°; O4-B5-C7-C8 -102°; N11-C12-N13-C14 -67°	7.86